**Torsional energies, calculated (isolated molecules, the rest relaxed at each angle, atoms numbered as in the SMILES, hydrogens last, ±0.1 kcal/mol)**

OC1=CCCC1

| H7-O1-C2-C3 angle (degrees) | energy (kcal/mol) |
| --- | --- |
| -150 | 1.6 |
| -120 | 3.2 |
| -90 | 4.5 |
| -60 | 3.4 |
| -30 | 1.1 |
| 0 | 0.0 |
| 30 | 1.1 |
| 60 | 3.4 |
| 90 | 4.5 |
| 120 | 3.2 |
| 150 | 1.6 |
| 180 | 1.2 |

FC(F)(F)c1ccc([C@@H]2C=COC2)cc1

| C7-C8-C9-C10 angle (degrees) | energy (kcal/mol) |
| --- | --- |
| -150 | 0.2 |
| -120 | 0.0 |
| -90 | 0.8 |
| -60 | 2.6 |
| -30 | 2.5 |
| 0 | 1.1 |
| 30 | 0.2 |
| 60 | 0.0 |
| 90 | 1.0 |
| 120 | 2.7 |
| 150 | 2.6 |
| 180 | 1.1 |